Calculated deprotonation enthalpies (isolated molecules, 298.15 K, ±2 kJ/mol)

Fc1ccc(S)nc1

| ion formed | atom | deprotonation enthalpy (kJ/mol) |
| --- | --- | --- |
| Fc1ccc([S-])nc1 | S | 1410.9 |

c1nc2c([nH]1)CSCC2

| ion formed | atom | deprotonation enthalpy (kJ/mol) |
| --- | --- | --- |
| c1nc2c([n-]1)CSCC2 | N | 1440.4 |

OC=CC1CCC1

| ion formed | atom | deprotonation enthalpy (kJ/mol) |
| --- | --- | --- |
| [O-]C=CC1CCC1 | O | 1480.3 |

CC1CCN(C=O)C(=O)C1

| ion formed | atom | deprotonation enthalpy (kJ/mol) |
| --- | --- | --- |
| CC1[CH-]C(=O)N(C=O)CC1 | C | 1490.2 |